## Calculated deprotonation enthalpies (gas phase, 298.15 K, ±3 kJ/mol)

### O=C(O)c1nc(CO)cc(-c2ccccc2)n1

| ion formed | atom | deprotonation enthalpy (kJ/mol) |
| --- | --- | --- |
| O=C([O-])c1nc(CO)cc(-c2ccccc2)n1 | O | 1404 |
| O=C(O)c1nc(C[O-])cc(-c2ccccc2)n1 | O | 1470 |

### O=Cc1cc(C(F)(F)F)nc(S)n1

| ion formed | atom | deprotonation enthalpy (kJ/mol) |
| --- | --- | --- |
| O=Cc1cc(C(F)(F)F)nc([S-])n1 | S | 1354 |